Bond lengths and angles, calculated (gas phase, atoms numbered as in the SMILES, hydrogens last)

CS(=O)(=O)[C@H]1CCN[C@H](S)[C@@H]1O[C@@H]1CCCc2n[nH]nc21:

| bond | length (Å) |
| --- | --- |
| C1-S2 | 1.765 |
| S2=O3 | 1.437 |
| S2=O4 | 1.436 |
| S2-C5 | 1.801 |
| C5-C6 | 1.530 |
| C6-C7 | 1.517 |
| C7-N8 | 1.456 |
| N8-C9 | 1.431 |
| C9-S10 | 1.865 |
| C9-C11 | 1.536 |
| C11-O12 | 1.418 |
| O12-C13 | 1.425 |
| C13-C14 | 1.526 |
| C14-C15 | 1.528 |
| C15-C16 | 1.532 |
| C16-C17 | 1.489 |
| C17:N18 | 1.333 |
| N18:N19 | 1.325 |
| N19:N20 | 1.321 |
| N20:C21 | 1.335 |
| C11-C5 | 1.522 |
| C21-C13 | 1.496 |
| C21:C17 | 1.401 |

| angle | value (degrees) |
| --- | --- |
| C1-S2-O3 | 106.7 |
| C1-S2-O4 | 108.4 |
| C1-S2-C5 | 106.8 |
| O3-S2-O4 | 119.7 |
| O3-S2-C5 | 106.4 |
| O4-S2-C5 | 108.1 |
| S2-C5-C6 | 106.8 |
| S2-C5-C11 | 112.0 |
| C6-C5-C11 | 111.3 |
| C5-C6-C7 | 109.7 |
| C6-C7-N8 | 108.7 |
| C7-N8-C9 | 114.9 |
| N8-C9-S10 | 116.6 |
| N8-C9-C11 | 109.7 |

CS(=O)(=O)[C@H]1CCN[C@@H](S)[C@H]1O[C@@H]1CCCc2n[nH]nc21:

| bond | length (Å) |
| --- | --- |
| C1-S2 | 1.764 |
| S2=O3 | 1.437 |
| S2=O4 | 1.436 |
| S2-C5 | 1.791 |
| C5-C6 | 1.525 |
| C6-C7 | 1.529 |
| C7-N8 | 1.459 |
| N8-C9 | 1.450 |
| C9-S10 | 1.813 |
| C9-C11 | 1.545 |
| C11-O12 | 1.421 |
| O12-C13 | 1.439 |
| C13-C14 | 1.532 |
| C14-C15 | 1.530 |
| C15-C16 | 1.531 |
| C16-C17 | 1.488 |
| C17:N18 | 1.333 |
| N18:N19 | 1.325 |
| N19:N20 | 1.322 |
| N20:C21 | 1.335 |
| C11-C5 | 1.528 |
| C21-C13 | 1.491 |
| C21:C17 | 1.399 |

| angle | value (degrees) |
| --- | --- |
| C1-S2-O3 | 108.1 |
| C1-S2-O4 | 107.5 |
| C1-S2-C5 | 106.1 |
| O3-S2-O4 | 119.7 |
| O3-S2-C5 | 108.0 |
| O4-S2-C5 | 106.6 |
| S2-C5-C6 | 113.0 |
| S2-C5-C11 | 114.3 |
| C6-C5-C11 | 111.7 |
| C5-C6-C7 | 108.7 |
| C6-C7-N8 | 113.9 |
| C7-N8-C9 | 111.8 |
| N8-C9-S10 | 111.0 |
| N8-C9-C11 | 112.8 |

CS(=O)(=O)[C@H]1CCN[C@H]1CCO:

| bond | length (Å) |
| --- | --- |
| C1-S2 | 1.769 |
| S2=O3 | 1.438 |
| S2=O4 | 1.443 |
| S2-C5 | 1.785 |
| C5-C6 | 1.543 |
| C6-C7 | 1.549 |
| C7-N8 | 1.458 |
| N8-C9 | 1.457 |
| C9-C10 | 1.521 |
| C10-C11 | 1.522 |
| C11-O12 | 1.416 |
| C9-C5 | 1.562 |

| angle | value (degrees) |
| --- | --- |
| C1-S2-O3 | 108.7 |
| C1-S2-O4 | 105.6 |
| C1-S2-C5 | 104.6 |
| O3-S2-O4 | 118.6 |
| O3-S2-C5 | 108.5 |
| O4-S2-C5 | 109.8 |
| S2-C5-C6 | 110.2 |
| S2-C5-C9 | 112.5 |
| C6-C5-C9 | 103.2 |
| C5-C6-C7 | 104.5 |
| C6-C7-N8 | 107.2 |
| C7-N8-C9 | 104.0 |
| N8-C9-C10 | 112.5 |
| N8-C9-C5 | 105.2 |

CS(=O)(=O)[C@H]1CCN[C@@H]1CCO:

| bond | length (Å) |
| --- | --- |
| C1-S2 | 1.767 |
| S2=O3 | 1.444 |
| S2=O4 | 1.434 |
| S2-C5 | 1.780 |
| C5-C6 | 1.537 |
| C6-C7 | 1.531 |
| C7-N8 | 1.460 |
| N8-C9 | 1.466 |
| C9-C10 | 1.520 |
| C10-C11 | 1.520 |
| C11-O12 | 1.418 |
| C9-C5 | 1.569 |

| angle | value (degrees) |
| --- | --- |
| C1-S2-O3 | 106.9 |
| C1-S2-O4 | 108.5 |
| C1-S2-C5 | 104.5 |
| O3-S2-O4 | 118.6 |
| O3-S2-C5 | 108.3 |
| O4-S2-C5 | 109.1 |
| S2-C5-C6 | 111.2 |
| S2-C5-C9 | 109.7 |
| C6-C5-C9 | 105.2 |
| C5-C6-C7 | 102.7 |
| C6-C7-N8 | 105.2 |
| C7-N8-C9 | 105.9 |
| N8-C9-C10 | 110.4 |
| N8-C9-C5 | 105.9 |